## Reaction enthalpies from bond strengths (calculated, gas phase, 298.15 K, bond dissociation enthalpies in kcal/mol, ±0.6 kcal/mol)

C#CC(=C=O)Cc1ccc(OC)cc1 + hydrogen chloride, Cl → COc1ccc(CCl)cc1 + C#CC=C=O: ΔH 7.9 kcal/mol
  broken: C-C in C#CC(=C=O)Cc1ccc(OC)cc1 70.2, Cl-H in hydrogen chloride, Cl 103.0
  formed: C-Cl in COc1ccc(CCl)cc1 71.6, C-H in C#CC=C=O 93.7